**Conformers (calculated, isolated molecules, atoms numbered as in the SMILES, hydrogens last, ±0.1 kcal/mol)**

Cc1nc([C@@H](C)C[Si](C)(C)C)ns1:

conformer: shape | ΔE (kcal/mol)
1: N3-C4-C5-C6 -63°; C4-C5-C7-Si8 58°; C5-C7-Si8-C9 -74° | 0.00
2: N3-C4-C5-C6 116°; C4-C5-C7-Si8 61°; C5-C7-Si8-C9 170° | 1.18
3: N3-C4-C5-C6 -180°; C4-C5-C7-Si8 -63°; C5-C7-Si8-C9 -72° | 1.94
4: N3-C4-C5-C6 -61°; C4-C5-C7-Si8 174°; C5-C7-Si8-C9 -39° | 2.34
5: N3-C4-C5-C6 -29°; C4-C5-C7-Si8 -49°; C5-C7-Si8-C9 -169° | 2.58

CC(=O)CCC(=O)/C=C(\O)[SiH3]:

1: C1-C2-C4-C5 156°; C2-C4-C5-C6 -66°; C4-C5-C6-O7 -5°; C5-C6-C8-C9 -179°; C8-C9-O10-H20 0°; hydrogen bond O10-H···O7 1.69 Å | 0.00
2: C1-C2-C4-C5 164°; C2-C4-C5-C6 -67°; C4-C5-C6-O7 -13°; C5-C6-C8-C9 178°; C8-C9-O10-H20 1°; hydrogen bond O10-H···O7 1.69 Å | 0.04
3: C1-C2-C4-C5 180°; C2-C4-C5-C6 180°; C4-C5-C6-O7 0°; C5-C6-C8-C9 180°; C8-C9-O10-H20 0°; hydrogen bond O10-H···O7 1.69 Å | 1.05

CC(=O)O[C@@H]1CCC[C@H](C(C)C)O1:

1: C1-C2-O4-C5 -176°; C2-O4-C5-C6 -160°; C8-C9-C10-C11 58°; O4 on C5 equatorial; C10 on C9 equatorial | 0.00
2: C1-C2-O4-C5 -176°; C2-O4-C5-C6 -160°; C8-C9-C10-C11 173°; O4 on C5 equatorial; C10 on C9 equatorial | 0.28
3: C1-C2-O4-C5 -178°; C2-O4-C5-C6 -85°; C8-C9-C10-C11 58°; O4 on C5 equatorial; C10 on C9 equatorial | 1.05
4: C1-C2-O4-C5 -178°; C2-O4-C5-C6 -85°; C8-C9-C10-C11 173°; O4 on C5 equatorial; C10 on C9 equatorial | 1.28

Br[C@@H]1C[C@H]2CCC[C@@H]1C2:

1: C3 on C4 axial; C2 on C8 axial | 0.00
2: differs in other angles | 5.83

CS(=O)(=O)[C@@H]1NC(=O)[C@@H]1F:

conformer: shape; ΔE (kcal/mol)
1: C1-S2-C5-N6 57°; 0.00
2: C1-S2-C5-N6 167°; 1.44
3: C1-S2-C5-N6 -72°; 3.97

CS(=O)(=O)[C@@H]1NC(=O)[C@H]1F:

1: C1-S2-C5-N6 -178°; 0.00
2: C1-S2-C5-N6 56°; 0.61
3: C1-S2-C5-N6 -67°; 1.14